# Isomers (calculated, gas phase, 298.15 K, machine-learned potential, ±0.03 eV)

## C8H12N2O2S

isomer: ΔH relative to the lowest isomer listed (eV)
- CCNS(=O)(=O)c1cccc(N)c1: 0.000
- NCCNS(=O)(=O)c1ccccc1: 0.254
- CN(C)c1ncccc1S(C)(=O)=O: 0.747
- CN(C)c1cccnc1S(C)(=O)=O: 1.033

## C12H16N4S

- C[C@H](CC(C)(C)c1cncs1)c1ncncn1: 0.000
- CSc1cnncc1Cn1ccc(N(C)C)c1: 2.194
- C(#C[C@]12CCNC[C@@H]1CCSC2)n1cnnc1: 2.707
- N[C@H]1CCCC[C@H](/C=C\C#Cc2nnsn2)C1: 3.104
- C(#CN1CC[C@H]2CCNC[C@@H]2C1)c1csnn1: 3.269
- CN[C@H]1C[C@@H]1C#Cn1cnc2c1SCCCN2: 3.503